Relaxed molecules: calculated positions (Å); atoms in the order of the SMILES, hydrogens last

13
C4H7BrO
C 0.769 -1.292 0.201
C -0.512 -0.591 0.586
Br -0.481 -0.123 2.488
C -0.816 0.675 -0.165
C 0.215 1.491 -0.794
O -0.607 0.616 -1.577
H 1.640 -0.690 0.449
H 0.760 -1.485 -0.871
H 0.849 -2.238 0.731
H -1.361 -1.265 0.498
H -1.741 1.160 0.126
H 0.029 2.546 -0.945
H 1.254 1.197 -0.726

Bonds of each atom but hydrogen, with their lengths:
C1: C2 1.510, H7 1.087, H8 1.089, H9 1.087
C2: C1 1.510, Br3 1.959, C4 1.503, H10 1.088
Br3: C2 1.959
C4: C2 1.503, C5 1.458, O6 1.429, H11 1.084
C5: C4 1.458, O6 1.433, H12 1.082, H13 1.082
O6: C4 1.429, C5 1.433

SMILES: C[C@@H](Br)[C@H]1CO1

12
C5H5FS
F 2.552 -0.043 0.837
C 1.892 -0.573 -0.254
C 0.443 -0.214 -0.183
C -0.186 0.531 0.769
C -1.582 0.674 0.517
C -1.975 0.035 -0.620
S -0.657 -0.745 -1.394
H 2.359 -0.167 -1.152
H 2.037 -1.653 -0.236
H 0.332 0.955 1.614
H -2.257 1.226 1.150
H -2.960 -0.025 -1.049

Bonds of each atom but hydrogen, with their lengths:
F1: C2 1.381
C2: F1 1.381, C3 1.494, H8 1.091, H9 1.090
C3: C2 1.494, C4 1.363, S7 1.720
C4: C3 1.363, C5 1.426, H10 1.078
C5: C4 1.426, C6 1.362, H11 1.078
C6: C5 1.362, S7 1.716, H12 1.076
S7: C3 1.720, C6 1.716

Aromatic bonds: C3:C4, C3:S7, C4:C5, C5:C6, C6:S7

SMILES: FCc1cccs1

26
C11H13NO
C -2.514 0.898 1.906
C -1.310 1.692 2.391
C -0.084 1.461 1.538
O -0.355 1.920 0.222
C 0.701 1.652 -0.667
C 0.819 0.187 -1.021
C -0.331 -0.582 -1.193
C -0.236 -1.920 -1.544
C 1.021 -2.500 -1.729
C 1.123 -3.885 -2.090
N 1.206 -5.003 -2.380
C 2.177 -1.739 -1.557
C 2.068 -0.402 -1.199
H -2.805 1.214 0.906
H -2.284 -0.168 1.870
H -3.367 1.034 2.568
H -1.538 2.759 2.398
H -1.060 1.410 3.416
H 0.781 2.002 1.937
H 0.164 0.394 1.518
H 0.488 2.229 -1.568
H 1.654 2.007 -0.257
H -1.299 -0.126 -1.039
H -1.126 -2.520 -1.675
H 3.144 -2.198 -1.695
H 2.965 0.186 -1.053

Bonds of each atom but hydrogen, with their lengths:
C1: C2 1.522, H14 1.088, H15 1.091, H16 1.088
C2: C1 1.522, C3 1.511, H17 1.091, H18 1.092
C3: C2 1.511, O4 1.420, H19 1.095, H20 1.096
O4: C3 1.420, C5 1.406
C5: O4 1.406, C6 1.512, H21 1.091, H22 1.097
C6: C5 1.512, C7 1.394, C13 1.392
C7: C6 1.394, C8 1.387, H23 1.081
C8: C7 1.387, C9 1.397, H24 1.081
C9: C8 1.397, C10 1.435, C12 1.395
C10: C9 1.435, N11 1.158
N11: C10 1.158
C12: C9 1.395, C13 1.388, H25 1.079
C13: C6 1.392, C12 1.388, H26 1.082

Triple bond: C10#N11
Aromatic bonds: C6:C7, C6:C13, C7:C8, C8:C9, C9:C12, C12:C13

SMILES: CCCOCc1ccc(C#N)cc1

9
C2H4ClNO
C 0.552 0.864 0.034
C 0.026 -0.545 -0.074
Cl 0.902 -1.651 0.995
N -1.391 -0.549 0.417
O -2.175 -0.797 -0.462
H 0.443 1.224 1.054
H 1.602 0.889 -0.245
H -0.009 1.514 -0.638
H 0.051 -0.950 -1.083

Bonds of each atom but hydrogen, with their lengths:
C1: C2 1.508, H6 1.087, H7 1.087, H8 1.090
C2: C1 1.508, Cl3 1.770, N4 1.500, H9 1.088
Cl3: C2 1.770
N4: C2 1.500, O5 1.204
O5: N4 1.204

Double bond: N4=O5

SMILES: C[C@@H](Cl)N=O